A distorted molecule, computed positions (Å) and forces (eV/Å, ±0.009). Atoms in the order of the SMILES, hydrogens last

C#C/C=C/[C@H](O)c1ccncc1

Energy above the relaxed shape: 1.204 eV

| atom | x (Å) | y (Å) | z (Å) | Fx (eV/Å) | Fy (eV/Å) | Fz (eV/Å) |
| --- | --- | --- | --- | --- | --- | --- |
| C1 | -1.025 | -3.881 | 2.537 | 0.039 | 4.326 | -1.305 |
| C2 | -1.055 | -2.666 | 2.179 | 0.048 | -6.026 | 1.469 |
| C3 | -1.118 | -1.348 | 1.761 | 0.452 | 2.811 | -0.564 |
| C4 | -1.007 | -0.932 | 0.441 | -0.361 | 1.502 | 5.625 |
| C5 | -1.053 | 0.531 | 0.156 | -0.216 | -0.946 | -1.924 |
| O6 | -2.158 | 0.759 | -0.692 | 0.789 | 1.067 | -0.774 |
| C7 | 0.138 | 0.975 | -0.592 | 4.239 | -0.287 | -0.387 |
| C8 | 1.465 | 0.825 | 0.050 | -4.964 | 1.139 | -1.400 |
| C9 | 2.532 | 1.299 | -0.574 | 3.535 | -0.280 | -1.509 |
| N10 | 2.604 | 1.644 | -1.865 | -1.734 | 0.781 | -1.101 |
| C11 | 1.407 | 1.724 | -2.514 | 1.804 | -0.948 | 2.968 |
| C12 | 0.204 | 1.413 | -1.924 | -2.313 | -0.495 | 0.842 |
| H13 | -0.889 | -4.909 | 2.799 | -0.115 | 0.274 | -0.007 |
| H14 | -1.134 | -0.587 | 2.619 | -0.147 | -0.944 | -1.502 |
| H15 | -0.929 | -1.659 | -0.250 | 0.263 | -1.929 | -2.730 |
| H16 | -1.068 | 1.109 | 1.045 | -0.433 | 0.406 | 1.129 |
| H17 | -2.924 | 0.447 | -0.268 | -1.427 | -0.575 | 0.788 |
| H18 | 1.499 | 0.581 | 1.043 | 0.177 | -0.907 | 2.326 |
| H19 | 3.542 | 1.228 | -0.154 | -0.540 | 0.131 | 0.409 |
| H20 | 1.460 | 1.960 | -3.502 | 0.095 | 0.754 | -2.590 |
| H21 | -0.753 | 1.458 | -2.478 | 0.811 | 0.144 | 0.237 |